## Conformers (calculated, isolated molecules, atoms numbered as in the SMILES, hydrogens last, ±0.4 kJ/mol)

### C#Cc1noc(NC[C@@H]([C@H]2CCCS2)S(N)(=O)=O)n1

conformer	shape	energy above the lowest (kJ/mol)
1	O5-C6-N7-C8 175°; C6-N7-C8-C9 -96°; N7-C8-C9-C10 -51°; C8-C9-C10-C11 -171°; C8-C9-S15-N16 46°; hydrogen bond N16-H···N19 2.08 Å	0.00
2	O5-C6-N7-C8 169°; C6-N7-C8-C9 -76°; N7-C8-C9-C10 154°; C8-C9-C10-C11 -78°; C8-C9-S15-N16 -70°; hydrogen bond N7-H···O17 2.27 Å	5.54
3	O5-C6-N7-C8 -171°; C6-N7-C8-C9 -147°; N7-C8-C9-C10 163°; C8-C9-C10-C11 178°; C8-C9-S15-N16 159°; hydrogen bond N7-H···O17 2.08 Å	17.34
4	O5-C6-N7-C8 17°; C6-N7-C8-C9 -153°; N7-C8-C9-C10 156°; C8-C9-C10-C11 -77°; C8-C9-S15-N16 -67°; hydrogen bond N7-H···O18 2.16 Å	17.72
5	O5-C6-N7-C8 172°; C6-N7-C8-C9 153°; N7-C8-C9-C10 -55°; C8-C9-C10-C11 -177°; C8-C9-S15-N16 164°	19.42

### C#Cc1noc2c(CO)cccc12

conformer	shape	energy above the lowest (kJ/mol)
1	C6-C7-C8-O9 -164°; C7-C8-O9-H17 69°	0.00
2	C6-C7-C8-O9 -179°; C7-C8-O9-H17 179°	0.28